## Bond dissociation enthalpies (computed, gas phase, 298.15 K, some bonds left out, ±0.02 eV)

### CC(=O)CN=CCO

bond  radicals formed                            bond dissociation enthalpy (eV)
C-C   C[C]=O (acetyl radical) + [CH2]N=CCO       3.102
C-N   [CH2]C(C)=O + [N]=CCO                      3.107
C-H   CC(=O)CN=C[CH]O + [H] (hydrogen atom)      3.416
C-H   CC(=O)[CH]N=CCO + [H] (hydrogen atom)      3.570
C-O   [CH2]C=NCC(C)=O + [OH] (hydroxyl radical)  3.658
C-C   [CH3] (methyl radical) + O=[C]CN=CCO       3.720
C-C   [CH]=NCC(C)=O + [CH2]O                     3.884
C-H   [CH2]C(=O)CN=CCO + [H] (hydrogen atom)     4.160
C-H   CC(=O)CN=[C]CO + [H] (hydrogen atom)       4.319
O-H   CC(=O)CN=CC[O] + [H] (hydrogen atom)       4.709

### O=C=CC=C[SiH3]

bond  radicals formed                         bond dissociation enthalpy (eV)
Si-H  O=C=CC=C[SiH2] + [H] (hydrogen atom)    3.894
C-H   O=C=[C]C=C[SiH3] + [H] (hydrogen atom)  4.249
C-Si  [CH]=CC=C=O + [SiH3]                    4.314
C-H   O=C=C[C]=C[SiH3] + [H] (hydrogen atom)  4.534
C-H   O=C=CC=[C][SiH3] + [H] (hydrogen atom)  4.545
C-C   [CH]=C=O + [CH]=C[SiH3]                 4.576

### C=Cc1nc(C)co1

bond  radicals formed                          bond dissociation enthalpy (eV)
C-H   [CH2]c1coc(C=C)n1 + [H] (hydrogen atom)  3.950
C-H   C=[C]c1nc(C)co1 + [H] (hydrogen atom)    4.673
C-C   C=Cc1n[c]co1 + [CH3] (methyl radical)    4.841
C-H   [CH]=Cc1nc(C)co1 + [H] (hydrogen atom)   4.895
C-H   C=Cc1nc(C)[c]o1 + [H] (hydrogen atom)    5.252
C-C   [CH]=C (vinyl radical) + Cc1co[c]n1      5.428

### C=COC(=O)CC(C)=O

bond  radicals formed                             bond dissociation enthalpy (eV)
C-O   C=C[O] + CC(=O)C[C]=O                       3.281
C-C   [CH2]C(=O)OC=C + C[C]=O (acetyl radical)    3.357
C-C   C=COC(=O)C[C]=O + [CH3] (methyl radical)    3.709
C-C   C=CO[C]=O + [CH2]C(C)=O                     3.724
C-H   C=COC(=O)[CH]C(C)=O + [H] (hydrogen atom)   3.987
C-H   [CH2]C(=O)CC(=O)OC=C + [H] (hydrogen atom)  4.172
C-O   [CH]=C (vinyl radical) + CC(=O)CC([O])=O    4.392
C-H   C=[C]OC(=O)CC(C)=O + [H] (hydrogen atom)    4.911
C-H   [CH]=COC(=O)CC(C)=O + [H] (hydrogen atom)   4.961

### NCC=CON=O

bond  radicals formed                       bond dissociation enthalpy (eV)
N-O   NCC=C[O] + [N]=O                      0.703
C-N   [NH2] (amino radical) + [CH2]C=CON=O  3.015
C-O   [CH]=CCN + [O]N=O                     3.125
C-H   N[CH]C=CON=O + [H] (hydrogen atom)    3.280
C-C   [CH2]N + [CH]=CON=O                   4.169
N-H   [NH]CC=CON=O + [H] (hydrogen atom)    4.339
C-H   NC[C]=CON=O + [H] (hydrogen atom)     4.805

### CC1CCCC(S)O1

bond  radicals formed                         bond dissociation enthalpy (eV)
C-S   CC1CCC[CH]O1 + [SH] (sulfanyl radical)  3.153
S-H   CC1CCCC([S])O1 + [H] (hydrogen atom)    3.793
C-C   [CH3] (methyl radical) + SC1CCC[CH]O1   3.885
C-H   CC1CCC[C](S)O1 + [H] (hydrogen atom)    4.017
C-H   C[C]1CCCC(S)O1 + [H] (hydrogen atom)    4.151
C-H   CC1CC[CH]C(S)O1 + [H] (hydrogen atom)   4.285
C-H   CC1C[CH]CC(S)O1 + [H] (hydrogen atom)   4.299
C-H   CC1[CH]CCC(S)O1 + [H] (hydrogen atom)   4.357
C-H   [CH2]C1CCCC(S)O1 + [H] (hydrogen atom)  4.460

### CS(=O)(=O)CS

bond  radicals formed                            bond dissociation enthalpy (eV)
C-S   C[S](=O)=O + [CH2]S                        2.827
C-S   [CH3] (methyl radical) + O=[S](=O)CS       3.172
C-S   [CH2]S(C)(=O)=O + [SH] (sulfanyl radical)  3.342
S-H   CS(=O)(=O)C[S] + [H] (hydrogen atom)       3.863
C-H   CS(=O)(=O)[CH]S + [H] (hydrogen atom)      3.995
C-H   [CH2]S(=O)(=O)CS + [H] (hydrogen atom)     4.538

### CC(=O)c1nc(C)cs1

bond  radicals formed                             bond dissociation enthalpy (eV)
C-C   [CH3] (methyl radical) + Cc1csc([C]=O)n1    3.843
C-H   [CH2]c1csc(C(C)=O)n1 + [H] (hydrogen atom)  3.959
C-H   [CH2]C(=O)c1nc(C)cs1 + [H] (hydrogen atom)  4.156
C-C   C[C]=O (acetyl radical) + Cc1cs[c]n1        4.258
C-C   CC(=O)c1n[c]cs1 + [CH3] (methyl radical)    4.648
C-H   CC(=O)c1nc(C)[c]s1 + [H] (hydrogen atom)    5.123